**Reaction energies (computed, isolated molecules, 298.15 K, ±3 kJ/mol)**

{"reaction": "COCSCCc1ccccc1 + O[N+](=O)[O-] (nitric acid) ⇌ COCSCCc1cccc([N+](=O)[O-])c1 + O (water)", "type": "nitration of the aromatic ring with nitric acid", "reaction_enthalpy_kj_per_mol": -128.5}
{"reaction": "COCSCCc1ccccc1 + C (methane) ⇌ CCSCOC + Cc1ccccc1 (toluene)", "type": "exchange of groups with methane", "reaction_enthalpy_kj_per_mol": 15.7}
{"reaction": "COCSCCc1ccccc1 + ClCl (chlorine) ⇌ COC(Cl)SCCc1ccccc1 + Cl (hydrogen chloride)", "type": "chlorination of a saturated carbon", "reaction_enthalpy_kj_per_mol": -129.6}
{"reaction": "COCSCCc1ccccc1 + ClCl (chlorine) ⇌ COCSCCc1ccccc1Cl + Cl (hydrogen chloride)", "type": "chlorination of the aromatic ring", "reaction_enthalpy_kj_per_mol": -125.0}
{"reaction": "COCSCCc1ccccc1 + C (methane) ⇌ CCc1ccccc1 (ethylbenzene) + COCSC", "type": "exchange of groups with methane", "reaction_enthalpy_kj_per_mol": 17.6}
{"reaction": "COCSCCc1ccccc1 + ClCl (chlorine) ⇌ COCSCCc1cccc(Cl)c1 + Cl (hydrogen chloride)", "type": "chlorination of the aromatic ring", "reaction_enthalpy_kj_per_mol": -123.0}
{"reaction": "COCSCCc1ccccc1 + O[N+](=O)[O-] (nitric acid) ⇌ COCSCCc1ccccc1[N+](=O)[O-] + O (water)", "type": "nitration of the aromatic ring with nitric acid", "reaction_enthalpy_kj_per_mol": -112.5}
{"reaction": "COCSCCc1ccccc1 + OO (hydrogen peroxide) ⇌ COCS(=O)CCc1ccccc1 + O (water)", "type": "oxidation of the sulfur atom with hydrogen peroxide", "reaction_enthalpy_kj_per_mol": -203.0}
{"reaction": "CC(C)(CO)S(C)(=O)=O + ClCl (chlorine) ⇌ CC(C)(C(O)Cl)S(C)(=O)=O + Cl (hydrogen chloride)", "type": "chlorination of a saturated carbon", "reaction_enthalpy_kj_per_mol": -135.3}
{"reaction": "CC(C)(CO)S(C)(=O)=O + ClCl (chlorine) ⇌ CC(C)(CO)S(=O)(=O)CCl + Cl (hydrogen chloride)", "type": "chlorination of a saturated carbon", "reaction_enthalpy_kj_per_mol": -91.5}
{"reaction": "CC(C)(CO)S(C)(=O)=O + C (methane) ⇌ CC(C)S(C)(=O)=O + CCO (ethanol)", "type": "exchange of groups with methane", "reaction_enthalpy_kj_per_mol": 27.2}
{"reaction": "CC(C)(CO)S(C)(=O)=O ⇌ CC(C)(C=O)S(C)(=O)=O + [H][H] (hydrogen)", "type": "loss of hydrogen from the alcohol", "reaction_enthalpy_kj_per_mol": 84.3}
{"reaction": "NCC1CSC2CCCC12[N+](=O)[O-] + ClCl (chlorine) ⇌ NC(Cl)C1CSC2CCCC21[N+](=O)[O-] + Cl (hydrogen chloride)", "type": "chlorination of a saturated carbon", "reaction_enthalpy_kj_per_mol": -144.3}
{"reaction": "NCC1CSC2CCCC12[N+](=O)[O-] + OO (hydrogen peroxide) ⇌ NCC1CS(=O)C2CCCC12[N+](=O)[O-] + O (water)", "type": "oxidation of the sulfur atom with hydrogen peroxide", "reaction_enthalpy_kj_per_mol": -219.5}
{"reaction": "NCC1CSC2CCCC12[N+](=O)[O-] + ClCl (chlorine) ⇌ NCC1(Cl)CSC2CCCC21[N+](=O)[O-] + Cl (hydrogen chloride)", "type": "chlorination of a saturated carbon", "reaction_enthalpy_kj_per_mol": -117.4}
{"reaction": "NCC1CSC2CCCC12[N+](=O)[O-] + 3 [H][H] (hydrogen) ⇌ NCC1CSC2CCCC12N + 2 O (water)", "type": "reduction of the nitro group with hydrogen", "reaction_enthalpy_kj_per_mol": -427.1}
{"reaction": "NCC1CSC2CCCC12[N+](=O)[O-] + C (methane) ⇌ CC1CSC2CCCC12[N+](=O)[O-] + CN (methylamine)", "type": "exchange of groups with methane", "reaction_enthalpy_kj_per_mol": 19.6}
{"reaction": "NCc1cccc(C(=O)OCF)c1 + C (methane) ⇌ CN (methylamine) + Cc1cccc(C(=O)OCF)c1", "type": "exchange of groups with methane", "reaction_enthalpy_kj_per_mol": 17.3}
{"reaction": "NCc1cccc(C(=O)OCF)c1 + ClCl (chlorine) ⇌ NCc1cc(Cl)cc(C(=O)OCF)c1 + Cl (hydrogen chloride)", "type": "chlorination of the aromatic ring", "reaction_enthalpy_kj_per_mol": -121.0}
{"reaction": "NCc1cccc(C(=O)OCF)c1 + O[N+](=O)[O-] (nitric acid) ⇌ NCc1ccc([N+](=O)[O-])c(C(=O)OCF)c1 + O (water)", "type": "nitration of the aromatic ring with nitric acid", "reaction_enthalpy_kj_per_mol": -99.6}
{"reaction": "NCc1cccc(C(=O)OCF)c1 + ClCl (chlorine) ⇌ NC(Cl)c1cccc(C(=O)OCF)c1 + Cl (hydrogen chloride)", "type": "chlorination of a saturated carbon", "reaction_enthalpy_kj_per_mol": -140.5}
{"reaction": "NCc1cccc(C(=O)OCF)c1 + ClCl (chlorine) ⇌ NCc1cc(C(=O)OCF)ccc1Cl + Cl (hydrogen chloride)", "type": "chlorination of the aromatic ring", "reaction_enthalpy_kj_per_mol": -124.0}
{"reaction": "NCc1cccc(C(=O)OCF)c1 + O[N+](=O)[O-] (nitric acid) ⇌ NCc1cc(C(=O)OCF)cc([N+](=O)[O-])c1 + O (water)", "type": "nitration of the aromatic ring with nitric acid", "reaction_enthalpy_kj_per_mol": -123.1}
{"reaction": "NCc1cccc(C(=O)OCF)c1 + O (water) ⇌ NCc1cccc(C(=O)O)c1 + OCF", "type": "hydrolysis of the C(=O)-O bond", "reaction_enthalpy_kj_per_mol": -0.9}
{"reaction": "NCc1cccc(C(=O)OCF)c1 + ClCl (chlorine) ⇌ NCc1cccc(C(=O)OC(F)Cl)c1 + Cl (hydrogen chloride)", "type": "chlorination of a saturated carbon", "reaction_enthalpy_kj_per_mol": -120.5}
{"reaction": "CC(O)C(O)CCl ⇌ CC(O)C(=O)CCl + [H][H] (hydrogen)", "type": "loss of hydrogen from the alcohol", "reaction_enthalpy_kj_per_mol": 79.4}
{"reaction": "CC(O)C(O)CCl ⇌ C=C(O)C(C)O + Cl (hydrogen chloride)", "type": "loss of hydrogen chloride", "reaction_enthalpy_kj_per_mol": 49.2}
{"reaction": "CC(O)C(O)CCl ⇌ C=CC(O)CCl + O (water)", "type": "loss of water", "reaction_enthalpy_kj_per_mol": 60.3}
{"reaction": "CC(O)C(O)CCl ⇌ CC(=O)C(O)CCl + [H][H] (hydrogen)", "type": "loss of hydrogen from the alcohol", "reaction_enthalpy_kj_per_mol": 65.4}
{"reaction": "CC(O)C(O)CCl + ClCl (chlorine) ⇌ CC(O)(Cl)C(O)CCl + Cl (hydrogen chloride)", "type": "chlorination of a saturated carbon", "reaction_enthalpy_kj_per_mol": -140.0}
{"reaction": "CC(O)C(O)CCl + ClCl (chlorine) ⇌ OC(CCl)C(O)CCl + Cl (hydrogen chloride)", "type": "chlorination of a saturated carbon", "reaction_enthalpy_kj_per_mol": -118.6}
{"reaction": "CC(O)C(O)CCl + C (methane) ⇌ CC(C)O (2-propanol) + OCCCl", "type": "exchange of groups with methane", "reaction_enthalpy_kj_per_mol": 31.3}
{"reaction": "CC(O)C(O)CCl ⇌ CC(O)C=CCl + O (water)", "type": "loss of water", "reaction_enthalpy_kj_per_mol": 58.9}
{"reaction": "CC(=O)NCOC(=O)CC(=O)O + O (water) ⇌ CC(=O)O (acetic acid) + NCOC(=O)CC(=O)O", "type": "hydrolysis of the C(=O)-N bond", "reaction_enthalpy_kj_per_mol": 17.3}
{"reaction": "CC(=O)NCOC(=O)CC(=O)O ⇌ CC(=O)NCOC(C)=O + O=C=O (carbon dioxide)", "type": "loss of carbon dioxide", "reaction_enthalpy_kj_per_mol": -40.5}
{"reaction": "CC(=O)NCOC(=O)CC(=O)O + CO (methanol) ⇌ COC(=O)CC(=O)OCNC(C)=O + O (water)", "type": "esterification with methanol", "reaction_enthalpy_kj_per_mol": -22.6}
{"reaction": "CC(=O)NCOC(=O)CC(=O)O + ClCl (chlorine) ⇌ O=C(O)CC(=O)OCNC(=O)CCl + Cl (hydrogen chloride)", "type": "chlorination of a saturated carbon", "reaction_enthalpy_kj_per_mol": -103.6}
{"reaction": "CC(=O)NCOC(=O)CC(=O)O + CN (methylamine) ⇌ CNC(=O)CC(=O)OCNC(C)=O + O (water)", "type": "condensation of the acid with methylamine", "reaction_enthalpy_kj_per_mol": -25.5}
{"reaction": "CC(=O)NCOC(=O)CC(=O)O + C (methane) ⇌ CC(=O)NCOC(C)=O + CC(=O)O (acetic acid)", "type": "exchange of groups with methane", "reaction_enthalpy_kj_per_mol": -2.5}
{"reaction": "CC(=O)NCOC(=O)CC(=O)O + O (water) ⇌ CC(=O)NCO + O=C(O)CC(=O)O (malonic acid)", "type": "hydrolysis of the C(=O)-O bond", "reaction_enthalpy_kj_per_mol": 15.0}
{"reaction": "CC(=O)NCOC(=O)CC(=O)O + ClCl (chlorine) ⇌ CC(=O)NCOC(=O)C(Cl)C(=O)O + Cl (hydrogen chloride)", "type": "chlorination of a saturated carbon", "reaction_enthalpy_kj_per_mol": -84.5}